Calculated bond dissociation enthalpies of CC(CS)C[N+](=O)[O-] (gas phase, 298.15 K, ±1.9 kJ/mol):

bond: radicals formed, bond dissociation enthalpy (kJ/mol)
- C-H: [CH2]C(CS)C[N+](=O)[O-] + [H] (hydrogen atom), 428
- C-H: CC([CH][N+](=O)[O-])CS + [H] (hydrogen atom), 410
- C-H: C[C](CS)C[N+](=O)[O-] + [H] (hydrogen atom), 405
- C-H: CC([CH]S)C[N+](=O)[O-] + [H] (hydrogen atom), 395
- C-C: C[CH]CS + [CH2][N+](=O)[O-], 373
- C-C: [CH3] (methyl radical) + O=[N+]([O-])C[CH]CS, 373
- S-H: CC(C[S])C[N+](=O)[O-] + [H] (hydrogen atom), 367
- C-C: C[CH]C[N+](=O)[O-] + [CH2]S, 347
- C-S: [CH2]C(C)C[N+](=O)[O-] + [SH] (sulfanyl radical), 317
- C-N: [CH2]C(C)CS + O=[N+][O-], 264